## Calculated acidities (gas phase, 298.15 K, from a machine-learned potential, ±0.6 kcal/mol)

### COC(=O)c1cccc(NC(=O)CC(C)=O)c1

ion formed                           atom  deprotonation enthalpy (kcal/mol)
COC(=O)c1cccc(NC(=O)[CH-]C(C)=O)c1   C     329.9
COC(=O)c1cccc([N-]C(=O)CC(C)=O)c1    N     339.7
[CH2-]C(=O)CC(=O)Nc1cccc(C(=O)OC)c1  C     343.7

### C#Cc1cc(C=O)nc(C(=O)O)n1

ion formed                   atom  deprotonation enthalpy (kcal/mol)
C#Cc1cc(C=O)nc(C(=O)[O-])n1  O     336.2
[C-]#Cc1cc(C=O)nc(C(=O)O)n1  C     345.3